Calculated geometry (gas phase, Å, at the energy minimum)

**C1C[C@H]2CC[C@@H]3NCN[C@H]3N[C@H]2C1, C10H19N3**

Rotational constants (GHz): 1.791, 0.528, 0.430

32
C1C[C@H]2CC[C@@H]3NCN[C@H]3N[C@H]2C1 C10H19N3
C 2.9237 -0.1925 -0.1099
H -0.5627 -1.1096 2.8244
N -0.4515 0.9472 -0.7573
C 3.0902 0.3030 -1.5425
H -0.5227 -1.9925 1.3047
H 1.6772 -0.8800 2.0954
H -2.9103 -1.5831 1.3200
C -1.5327 0.1092 -0.2909
H -4.3522 -0.6733 -0.0474
H -0.7737 1.4434 -1.5811
H -1.4236 0.8907 1.6653
H 3.1216 0.6338 0.5783
C -3.7281 0.0727 0.4429
H 0.4392 -0.5774 -1.8976
C 1.7952 1.0754 -1.7588
H 3.1448 -0.5418 -2.2330
H 3.9823 0.9099 -1.6870
H -2.7392 1.6986 -0.2679
H -1.5260 -0.8779 -0.7848
H 3.5973 -1.0068 0.1552
H 1.8245 2.0108 -1.1949
C 1.4424 -0.6006 0.0107
H 1.5897 1.3132 -2.8026
H 1.3599 -1.6671 -0.2162
N -2.8345 0.7236 -0.5349
H -4.3775 0.8257 0.8868
C -1.5349 -0.1034 1.2182
N -2.8931 -0.5824 1.4753
H 0.9459 0.6579 1.6875
C 0.7251 0.1730 -1.1458
C 0.9411 -0.4069 1.4408
C -0.4377 -0.9932 1.7469

**C1C[C@H]2CC[C@@H]3NCOC[C@@]23CO1, C10H17NO2**

Rotational constants (GHz): 1.228, 0.811, 0.594

30
C1C[C@H]2CC[C@@H]3NCOC[C@@]23CO1 C10H17NO2
C 0.1604 0.3073 -1.6623
H -1.8826 0.5063 -0.5640
O -0.3646 -0.7672 -2.4534
C -1.7011 -1.1664 -2.1533
H 1.1792 0.4458 -2.0120
H -0.4115 1.2267 -1.8336
N -1.9738 -1.4801 -0.7610
H -2.3837 -0.3587 -2.4358
H -1.8832 -2.0374 -2.7760
C -1.4509 -0.3456 -0.0236
C -1.7872 0.0239 1.4151
H -1.4975 -2.3357 -0.4997
H 1.0024 -2.0191 -0.8780
C 1.7187 1.4724 0.7560
H -2.8515 0.2030 1.5530
H 1.6942 2.0705 -0.1563
O 2.3834 -0.7065 -0.2527
H -0.8281 1.6700 2.5536
H 0.6631 0.0320 1.7955
H 1.0151 -1.7890 0.8901
C 1.0858 -1.2848 -0.0813
C 0.4119 0.7530 1.0048
C 2.7442 0.3323 0.6504
H 2.0097 2.1238 1.5828
C 0.0684 -0.1467 -0.1978
H 2.8785 -0.0911 1.6541
H -1.3345 2.0963 0.9139
C -0.9153 1.3001 1.5329
H -1.4592 -0.7224 2.1419
H 3.7099 0.6875 0.2966